# Conformers of O=C(O)N([SiH3])C1CCC1 (calculated, gas phase, atoms numbered as in the SMILES, hydrogens last, machine-learned potential, ±0.004 eV)

| conformer | shape | energy above the lowest (eV) |
| --- | --- | --- |
| 1 | O1-C2-O3-H10 0°; O1-C2-N4-Si5 179°; C2-N4-C6-C7 -127° | 0.000 |
| 2 | O1-C2-O3-H10 0°; O1-C2-N4-Si5 -180°; C2-N4-C6-C7 55° | 0.001 |
| 3 | O1-C2-O3-H10 0°; O1-C2-N4-Si5 -6°; C2-N4-C6-C7 -60° | 0.025 |
| 4 | O1-C2-O3-H10 2°; O1-C2-N4-Si5 -171°; C2-N4-C6-C7 161° | 0.028 |